Electron affinities of radicals (computed, gas phase, 298.15 K, ±2 kJ/mol)

radical	anion	electron affinity (kJ/mol)
C[Si](C)(C)[C](N)C(=O)NCC=O	C[Si](C)(C)[C-](N)C(=O)NCC=O	154
C[Si](C)(C)C([NH])C(=O)NCC=O	C[Si](C)(C)C([NH-])C(=O)NCC=O	160
CC(CO)C[CH]C#N	CC(CO)C[CH-]C#N	168
C[Si](C)(C)C(N)C(=O)N[CH]C=O	C[Si](C)(C)C(N)C(=O)N[CH-]C=O	183
CC(=O)CC1=CC[CH]S1(=O)=O	CC(=O)CC1=CC[CH-]S1(=O)=O	200
[CH2]C(=O)Nc1cnc(O)cn1	[CH2-]C(=O)Nc1cnc(O)cn1	206
[CH2]C(=O)CC1=CCCS1(=O)=O	[CH2-]C(=O)CC1=CCCS1(=O)=O	226
CC(C[O])CCC#N	CC(C[O-])CCC#N	238
CC(=O)[CH]C1=CCCS1(=O)=O	CC(=O)[CH-]C1=CCCS1(=O)=O	240
CC(=O)Nc1cnc([O])cn1	CC(=O)Nc1cnc([O-])cn1	275
CC(=O)[N]c1cnc(O)cn1	CC(=O)[N-]c1cnc(O)cn1	287
C[Si](C)(C)C(N)C(=O)[N]CC=O	C[Si](C)(C)C(N)C(=O)[N-]CC=O	316